Proton affinities of O=C(O)COC(=O)CC(F)(F)F, computed (gas phase, 298.15 K, ±2 kJ/mol)

ion formed	atom	proton affinity (kJ/mol)
O=C(O)COC(=[OH+])CC(F)(F)F	O	800.1
O=C(CC(F)(F)F)OCC(O)=[OH+]	O	798.6
O=C(O)C[OH+]C(=O)CC(F)(F)F	O	733.5